# Conformers (calculated, isolated molecules, atoms numbered as in the SMILES, hydrogens last, from a machine-learned potential, ±0.1 kcal/mol)

## Nc1ccc([C@H](CCO)c2ccccc2)cc1

conformer: shape, energy above the lowest (kcal/mol)
1: H18-N1-C2-C3 28°; C4-C5-C6-C7 -163°; C5-C6-C7-C8 174°; C6-C7-C8-O9 -59°; C7-C8-O9-H27 177°, 0.00
2: H18-N1-C2-C3 156°; C4-C5-C6-C7 -100°; C5-C6-C7-C8 62°; C6-C7-C8-O9 58°; C7-C8-O9-H27 67°, 0.15
3: H18-N1-C2-C3 28°; C4-C5-C6-C7 -161°; C5-C6-C7-C8 172°; C6-C7-C8-O9 -58°; C7-C8-O9-H27 -66°, 0.18
4: H18-N1-C2-C3 28°; C4-C5-C6-C7 47°; C5-C6-C7-C8 52°; C6-C7-C8-O9 53°; C7-C8-O9-H27 -82°, 0.78
5: H18-N1-C2-C3 26°; C4-C5-C6-C7 -114°; C5-C6-C7-C8 62°; C6-C7-C8-O9 178°; C7-C8-O9-H27 176°, 1.01

## Nc1ccc([C@H](CF)c2ccccc2)cc1

1: H17-N1-C2-C3 -157°; C4-C5-C6-C7 -98°; C5-C6-C7-F8 172°; C5-C6-C9-C10 -60°, 0.00
2: H17-N1-C2-C3 -156°; C4-C5-C6-C7 23°; C5-C6-C7-F8 170°; C5-C6-C9-C10 40°, 0.69
3: H17-N1-C2-C3 -156°; C4-C5-C6-C7 -92°; C5-C6-C7-F8 64°; C5-C6-C9-C10 -78°, 0.77
4: H17-N1-C2-C3 -157°; C4-C5-C6-C7 18°; C5-C6-C7-F8 -70°; C5-C6-C9-C10 -144°, 0.85

## Nc1ccc([C@H](O)c2ccccc2)cc1

1: H16-N1-C2-C3 -156°; C4-C5-C6-O7 -113°; C5-C6-O7-H21 42°; C5-C6-C8-C9 -65°, 0.00
2: H16-N1-C2-C3 -26°; C4-C5-C6-O7 3°; C5-C6-O7-H21 -169°; C5-C6-C8-C9 -129°, 0.54

## Nc1ccc([C@H](S)c2ccccc2)cc1

1: H16-N1-C2-C3 156°; C4-C5-C6-S7 -148°; C5-C6-S7-H21 57°; C5-C6-C8-C9 -162°, 0.00
2: H16-N1-C2-C3 -157°; C4-C5-C6-S7 -158°; C5-C6-S7-H21 55°; C5-C6-C8-C9 -135°, 0.08
3: H16-N1-C2-C3 156°; C4-C5-C6-S7 -152°; C5-C6-S7-H21 54°; C5-C6-C8-C9 50°, 0.13
4: H16-N1-C2-C3 26°; C4-C5-C6-S7 -119°; C5-C6-S7-H21 44°; C5-C6-C8-C9 -90°, 0.39